Calculated conformers (gas phase, atoms numbered as in the SMILES, hydrogens last, ±0.1 kcal/mol)

O=C(CC(F)F)O/N=C/[SiH3]

conformer: shape, relative energy (kcal/mol)
- 1: O1-C2-C3-C4 33°; C2-C3-C4-F5 70°; O1-C2-O7-N8 3°; C2-O7-N8-C9 -177°, 0.00
- 2: O1-C2-C3-C4 9°; C2-C3-C4-F5 -169°; O1-C2-O7-N8 177°; C2-O7-N8-C9 179°, 0.98
- 3: O1-C2-C3-C4 68°; C2-C3-C4-F5 -176°; O1-C2-O7-N8 -178°; C2-O7-N8-C9 175°, 1.47

O=C(CC(F)F)O/N=C\[SiH3]

- 1: O1-C2-C3-C4 9°; C2-C3-C4-F5 74°; O1-C2-O7-N8 177°; C2-O7-N8-C9 178°, 0.00
- 2: O1-C2-C3-C4 37°; C2-C3-C4-F5 -173°; O1-C2-O7-N8 3°; C2-O7-N8-C9 -175°, 0.24
- 3: O1-C2-C3-C4 36°; C2-C3-C4-F5 -172°; O1-C2-O7-N8 7°; C2-O7-N8-C9 -166°, 0.28
- 4: O1-C2-C3-C4 -48°; C2-C3-C4-F5 -69°; O1-C2-O7-N8 -5°; C2-O7-N8-C9 165°, 0.35

O=C(CC(F)F)O/N=C/c1ccc(F)cc1

- 1: O1-C2-C3-C4 -34°; C2-C3-C4-F5 -71°; O1-C2-O7-N8 -3°; C2-O7-N8-C9 175°; N8-C9-C10-C11 1°, 0.00
- 2: O1-C2-C3-C4 -37°; C2-C3-C4-F5 -70°; O1-C2-O7-N8 -4°; C2-O7-N8-C9 172°; N8-C9-C10-C11 -2°, 0.02
- 3: O1-C2-C3-C4 -8°; C2-C3-C4-F5 -75°; O1-C2-O7-N8 -177°; C2-O7-N8-C9 -179°; N8-C9-C10-C11 0°, 0.40
- 4: O1-C2-C3-C4 107°; C2-C3-C4-F5 -60°; O1-C2-O7-N8 178°; C2-O7-N8-C9 -177°; N8-C9-C10-C11 -178°, 1.50

O=C(CC(F)F)O/N=C\c1ccc(F)cc1

- 1: O1-C2-C3-C4 10°; C2-C3-C4-F5 73°; O1-C2-O7-N8 176°; C2-O7-N8-C9 177°; N8-C9-C10-C11 0°, 0.00
- 2: O1-C2-C3-C4 38°; C2-C3-C4-F5 71°; O1-C2-O7-N8 8°; C2-O7-N8-C9 -172°; N8-C9-C10-C11 -166°, 1.10
- 3: O1-C2-C3-C4 70°; C2-C3-C4-F5 66°; O1-C2-O7-N8 7°; C2-O7-N8-C9 -165°; N8-C9-C10-C11 -159°, 1.10
- 4: O1-C2-C3-C4 60°; C2-C3-C4-F5 -176°; O1-C2-O7-N8 7°; C2-O7-N8-C9 -166°; N8-C9-C10-C11 21°, 1.13
- 5: O1-C2-C3-C4 -36°; C2-C3-C4-F5 -71°; O1-C2-O7-N8 -7°; C2-O7-N8-C9 165°; N8-C9-C10-C11 12°, 1.16

O=C(CC1CC1)O/N=C/C1CC1

- 1: O1-C2-C3-C4 -5°; C2-C3-C4-C5 -88°; O1-C2-O7-N8 -180°; C2-O7-N8-C9 179°; N8-C9-C10-C11 146°, 0.00
- 2: O1-C2-C3-C4 21°; C2-C3-C4-C5 156°; O1-C2-O7-N8 4°; C2-O7-N8-C9 -176°; N8-C9-C10-C11 -62°, 0.68
- 3: O1-C2-C3-C4 -77°; C2-C3-C4-C5 -152°; O1-C2-O7-N8 1°; C2-O7-N8-C9 179°; N8-C9-C10-C11 -66°, 0.86
- 4: O1-C2-C3-C4 4°; C2-C3-C4-C5 87°; O1-C2-O7-N8 179°; C2-O7-N8-C9 -178°; N8-C9-C10-C11 -3°, 0.91
- 5: O1-C2-C3-C4 151°; C2-C3-C4-C5 160°; O1-C2-O7-N8 3°; C2-O7-N8-C9 -171°; N8-C9-C10-C11 146°, 1.33

O=C(CC1CC1)O/N=C\[C@@H]1CO1

- 1: O1-C2-C3-C4 -4°; C2-C3-C4-C5 -158°; O1-C2-O7-N8 180°; C2-O7-N8-C9 180°; N8-C9-C10-C11 -136°, 0.00
- 2: O1-C2-C3-C4 4°; C2-C3-C4-C5 158°; O1-C2-O7-N8 -179°; C2-O7-N8-C9 -176°; N8-C9-C10-C11 -135°, 0.01
- 3: O1-C2-C3-C4 102°; C2-C3-C4-C5 -74°; O1-C2-O7-N8 178°; C2-O7-N8-C9 -179°; N8-C9-C10-C11 -135°, 0.25
- 4: O1-C2-C3-C4 -19°; C2-C3-C4-C5 -158°; O1-C2-O7-N8 -3°; C2-O7-N8-C9 179°; N8-C9-C10-C11 -134°, 0.54